Heats of reaction (calculated, gas phase, 298.15 K, ±4 kJ/mol):

| reaction | type | reaction enthalpy (kJ/mol) | ΔG (kJ/mol) |
| --- | --- | --- | --- |
| CC(=O)Nc1cccnc1C#N + O[N+](=O)[O-] = CC(=O)Nc1ccc([N+](=O)[O-])nc1C#N + O | nitration of the aromatic ring with nitric acid | -112 | -106 |
| CC(=O)Nc1cccnc1F + O[N+](=O)[O-] = CC(=O)Nc1ccc([N+](=O)[O-])nc1F + O | nitration of the aromatic ring with nitric acid | -116 | -110 |
| CC(=O)Nc1cccnc1N + O = CC(=O)O + Nc1cccnc1N | hydrolysis of the C(=O)-N bond | 7 | 0 |
| CC(=O)Nc1cccnc1N[N+](=O)[O-] + ClCl = CC(=O)Nc1cc(Cl)cnc1N[N+](=O)[O-] + Cl | chlorination of the aromatic ring | -115 | -114 |
| CC(=O)Nc1cccnc1OC(C)=O + ClCl = CC(=O)Nc1c(Cl)ccnc1OC(C)=O + Cl | chlorination of the aromatic ring | -111 | -107 |
| CC(=O)Nc1cccnc1OO + ClCl = CC(=O)Nc1cc(Cl)cnc1OO + Cl | chlorination of the aromatic ring | -114 | -112 |
| CC(=O)Nc1cccnc1OS(=O)(=O)O + O[N+](=O)[O-] = CC(=O)Nc1ccc([N+](=O)[O-])nc1OS(=O)(=O)O + O | nitration of the aromatic ring with nitric acid | -92 | -89 |
| CC(=O)Nc1cccnc1O[N+](=O)[O-] + ClCl = O=C(CCl)Nc1cccnc1O[N+](=O)[O-] + Cl | chlorination of a saturated carbon | -109 | -104 |
| CC(=O)Nc1cccnc1S + ClCl = O=C(CCl)Nc1cccnc1S + Cl | chlorination of a saturated carbon | -110 | -105 |
| CC(=O)Nc1cccnc1S(C)(=O)=O + O[N+](=O)[O-] = CC(=O)Nc1cc([N+](=O)[O-])cnc1S(C)(=O)=O + O | nitration of the aromatic ring with nitric acid | -108 | -102 |
| CC(=O)Nc1ncccc1-c1ccc(Cl)cc1 + ClCl = CC(=O)Nc1ncccc1-c1ccc(Cl)cc1Cl + Cl | chlorination of the aromatic ring | -117 | -114 |
| CC(=O)Nc1ncccc1-c1ccc(N)cc1 + ClCl = Nc1ccc(-c2cccnc2NC(=O)CCl)cc1 + Cl | chlorination of a saturated carbon | -108 | -104 |